Calculated conformers (gas phase, atoms numbered as in the SMILES, hydrogens last, ±0.4 kJ/mol):

COC(=O)c1ccc2ccc(C(C)(C)C)cc2n1:

| conformer | shape | relative energy (kJ/mol) |
| --- | --- | --- |
| 1 | C1-O2-C3-O4 0°; O2-C3-C5-C6 -177°; C10-C11-C12-C13 59° | 0.00 |
| 2 | C1-O2-C3-O4 0°; O2-C3-C5-C6 -179°; C10-C11-C12-C13 0° | 3.69 |
| 3 | C1-O2-C3-O4 0°; O2-C3-C5-C6 0°; C10-C11-C12-C13 -180° | 5.95 |
| 4 | C1-O2-C3-O4 0°; O2-C3-C5-C6 -1°; C10-C11-C12-C13 0° | 9.71 |

C=C/C=C(/CC=C)C(=O)CC#N:

| conformer | shape | relative energy (kJ/mol) |
| --- | --- | --- |
| 1 | C1-C2-C3-C4 179°; C3-C4-C5-C6 113°; C4-C5-C6-C7 -9°; C3-C4-C8-O9 -26°; C4-C8-C10-C11 -177° | 0.00 |
| 2 | C1-C2-C3-C4 180°; C3-C4-C5-C6 100°; C4-C5-C6-C7 132°; C3-C4-C8-O9 38°; C4-C8-C10-C11 68° | 3.56 |
| 3 | C1-C2-C3-C4 179°; C3-C4-C5-C6 91°; C4-C5-C6-C7 -11°; C3-C4-C8-O9 36°; C4-C8-C10-C11 88° | 4.57 |
| 4 | C1-C2-C3-C4 -179°; C3-C4-C5-C6 96°; C4-C5-C6-C7 123°; C3-C4-C8-O9 -39°; C4-C8-C10-C11 88° | 6.76 |
| 5 | C1-C2-C3-C4 -44°; C3-C4-C5-C6 114°; C4-C5-C6-C7 110°; C3-C4-C8-O9 130°; C4-C8-C10-C11 -14° | 7.95 |